**Conformers, calculated (gas phase, atoms numbered as in the SMILES, hydrogens last, ±0.4 kJ/mol)**

**CC(C)(C)CNC(=O)OCCc1ccccc1**

conformer	shape	relative energy (kJ/mol)
1	C1-C2-C5-N6 -59°; C2-C5-N6-C7 -103°; C5-N6-C7-O8 -2°; N6-C7-O9-C10 -178°; C7-O9-C10-C11 76°	0.00
2	C1-C2-C5-N6 180°; C2-C5-N6-C7 -100°; C5-N6-C7-O8 -4°; N6-C7-O9-C10 177°; C7-O9-C10-C11 -82°	0.27
3	C1-C2-C5-N6 -60°; C2-C5-N6-C7 -101°; C5-N6-C7-O8 -2°; N6-C7-O9-C10 175°; C7-O9-C10-C11 -77°	1.32
4	C1-C2-C5-N6 -64°; C2-C5-N6-C7 -95°; C5-N6-C7-O8 -10°; N6-C7-O9-C10 -176°; C7-O9-C10-C11 167°	3.35
5	C1-C2-C5-N6 179°; C2-C5-N6-C7 -102°; C5-N6-C7-O8 -1°; N6-C7-O9-C10 178°; C7-O9-C10-C11 -176°	3.80

**CC(C)(C)CNC(=O)OC[N+](=O)[O-]**

conformer	shape	relative energy (kJ/mol)
1	C1-C2-C5-N6 62°; C2-C5-N6-C7 103°; C5-N6-C7-O8 -2°; N6-C7-O9-C10 -172°; C7-O9-C10-N11 81°	0.00
2	C1-C2-C5-N6 178°; C2-C5-N6-C7 104°; C5-N6-C7-O8 175°; N6-C7-O9-C10 171°; C7-O9-C10-N11 -82°	7.66

**CC(C)(C)CNC(=O)OCc1ccccc1**

conformer	shape	relative energy (kJ/mol)
1	C1-C2-C5-N6 -179°; C2-C5-N6-C7 96°; C5-N6-C7-O8 8°; N6-C7-O9-C10 173°; C7-O9-C10-C11 -84°	0.00
2	C1-C2-C5-N6 -180°; C2-C5-N6-C7 -102°; C5-N6-C7-O8 1°; N6-C7-O9-C10 175°; C7-O9-C10-C11 -85°	1.67
3	C1-C2-C5-N6 -60°; C2-C5-N6-C7 -100°; C5-N6-C7-O8 -2°; N6-C7-O9-C10 180°; C7-O9-C10-C11 179°	5.08

**CC(C)(C)COC(=O)NCBr**

conformer	shape	relative energy (kJ/mol)
1	C1-C2-C5-O6 -59°; C2-C5-O6-C7 -104°; C5-O6-C7-O8 -4°; O6-C7-N9-C10 167°; C7-N9-C10-Br11 -84°	0.00
2	C1-C2-C5-O6 -180°; C2-C5-O6-C7 -173°; C5-O6-C7-O8 1°; O6-C7-N9-C10 -165°; C7-N9-C10-Br11 83°	0.06
3	C1-C2-C5-O6 -59°; C2-C5-O6-C7 -106°; C5-O6-C7-O8 -4°; O6-C7-N9-C10 -17°; C7-N9-C10-Br11 -76°	0.70
4	C1-C2-C5-O6 62°; C2-C5-O6-C7 -175°; C5-O6-C7-O8 -2°; O6-C7-N9-C10 -16°; C7-N9-C10-Br11 -74°	2.18
5	C1-C2-C5-O6 180°; C2-C5-O6-C7 105°; C5-O6-C7-O8 2°; O6-C7-N9-C10 -16°; C7-N9-C10-Br11 -76°	4.33

**CC(C)(C)COC(=O)NCC(=O)O**

conformer	shape	relative energy (kJ/mol)
1	C1-C2-C5-O6 62°; C2-C5-O6-C7 -102°; C5-O6-C7-O8 -4°; O6-C7-N9-C10 -164°; C7-N9-C10-C11 73°	0.00
2	C1-C2-C5-O6 -180°; C2-C5-O6-C7 179°; C5-O6-C7-O8 0°; O6-C7-N9-C10 -180°; C7-N9-C10-C11 180°	1.36
3	C1-C2-C5-O6 180°; C2-C5-O6-C7 106°; C5-O6-C7-O8 2°; O6-C7-N9-C10 -165°; C7-N9-C10-C11 82°	2.35
4	C1-C2-C5-O6 61°; C2-C5-O6-C7 177°; C5-O6-C7-O8 2°; O6-C7-N9-C10 -174°; C7-N9-C10-C11 -77°; hydrogen bond O13-H···O8 1.79 Å	4.68
5	C1-C2-C5-O6 -180°; C2-C5-O6-C7 -178°; C5-O6-C7-O8 4°; O6-C7-N9-C10 -174°; C7-N9-C10-C11 -77°; hydrogen bond O13-H···O8 1.78 Å	4.70

**CC(C)(C)COC(=O)NCC(F)(F)F**

conformer	shape	relative energy (kJ/mol)
1	C1-C2-C5-O6 -60°; C2-C5-O6-C7 104°; C5-O6-C7-O8 3°; O6-C7-N9-C10 171°; C7-N9-C10-C11 -97°	0.00
2	C1-C2-C5-O6 -61°; C2-C5-O6-C7 -105°; C5-O6-C7-O8 -3°; O6-C7-N9-C10 170°; C7-N9-C10-C11 -98°	0.82
3	C1-C2-C5-O6 61°; C2-C5-O6-C7 178°; C5-O6-C7-O8 0°; O6-C7-N9-C10 -173°; C7-N9-C10-C11 99°	0.83
4	C1-C2-C5-O6 60°; C2-C5-O6-C7 177°; C5-O6-C7-O8 0°; O6-C7-N9-C10 171°; C7-N9-C10-C11 -102°	0.84
5	C1-C2-C5-O6 -59°; C2-C5-O6-C7 -104°; C5-O6-C7-O8 -1°; O6-C7-N9-C10 -8°; C7-N9-C10-C11 -93°	4.74